Enthalpies of homolysis (calculated, gas phase, 298.15 K, from a machine-learned potential, ±2 kJ/mol):

CC(O)C(F)(F)F:

| bond | radicals formed | enthalpy of homolysis (kJ/mol) |
| --- | --- | --- |
| C-F | CC(O)[C](F)F + fluorine atom ([F]) | 535 |
| O-H | CC([O])C(F)(F)F + hydrogen atom ([H]) | 453 |
| C-H | [CH2]C(O)C(F)(F)F + hydrogen atom ([H]) | 434 |
| C-C | C[CH]O + F[C](F)F | 403 |
| C-O | C[CH]C(F)(F)F + hydroxyl radical ([OH]) | 400 |
| C-H | C[C](O)C(F)(F)F + hydrogen atom ([H]) | 398 |
| C-C | methyl radical ([CH3]) + O[CH]C(F)(F)F | 373 |

COCC(=O)CC(C)=O:

| bond | radicals formed | enthalpy of homolysis (kJ/mol) |
| --- | --- | --- |
| C-H | [CH2]OCC(=O)CC(C)=O + hydrogen atom ([H]) | 406 |
| C-H | [CH2]C(=O)CC(=O)COC + hydrogen atom ([H]) | 405 |
| C-H | COCC(=O)[CH]C(C)=O + hydrogen atom ([H]) | 387 |
| C-C | COCC(=O)C[C]=O + methyl radical ([CH3]) | 357 |
| C-H | CO[CH]C(=O)CC(C)=O + hydrogen atom ([H]) | 356 |
| C-O | methyl radical ([CH3]) + CC(=O)CC(=O)C[O] | 348 |
| C-C | [CH2]OC + CC(=O)C[C]=O | 338 |
| C-O | methoxy radical (C[O]) + [CH2]C(=O)CC(C)=O | 331 |
| C-C | COC[C]=O + [CH2]C(C)=O | 328 |
| C-C | [CH2]C(=O)COC + acetyl radical (C[C]=O) | 323 |

CCC1COCOC1:

| bond | radicals formed | enthalpy of homolysis (kJ/mol) |
| --- | --- | --- |
| C-H | [CH2]CC1COCOC1 + hydrogen atom ([H]) | 423 |
| C-H | CC[C]1COCOC1 + hydrogen atom ([H]) | 418 |
| C-H | C[CH]C1COCOC1 + hydrogen atom ([H]) | 412 |
| C-H | CCC1[CH]OCOC1 + hydrogen atom ([H]) | 404 |
| C-H | CCC1CO[CH]OC1 + hydrogen atom ([H]) | 402 |
| C-C | ethyl radical ([CH2]C) + [CH]1COCOC1 | 378 |
| C-C | methyl radical ([CH3]) + [CH2]C1COCOC1 | 372 |

C=C(C)CC#CC(C)C:

| bond | radicals formed | enthalpy of homolysis (kJ/mol) |
| --- | --- | --- |
| C-C | [C]#CCC(=C)C + isopropyl radical (C[CH]C) | 514 |
| C-H | [CH]=C(C)CC#CC(C)C + hydrogen atom ([H]) | 470 |
| C-C | [CH2]C(=C)C + [C]#CC(C)C | 465 |
| C-H | [CH2]C(C)C#CCC(=C)C + hydrogen atom ([H]) | 430 |
| C-C | C=[C]CC#CC(C)C + methyl radical ([CH3]) | 421 |
| C-H | [CH2]C(=C)CC#CC(C)C + hydrogen atom ([H]) | 373 |
| C-C | C=[C]C + [CH2]C#CC(C)C | 365 |
| C-H | C=C(C)CC#C[C](C)C + hydrogen atom ([H]) | 362 |
| C-H | C=C(C)[CH]C#CC(C)C + hydrogen atom ([H]) | 333 |
| C-C | C=C(C)CC#C[CH]C + methyl radical ([CH3]) | 325 |